## Reaction energies (computed, gas phase, 298.15 K, ±0.8 kcal/mol)

reaction: type; reaction enthalpy (kcal/mol)
COc1ccc(CCOC=O)cc1 + O -> COc1ccc(CCO)cc1 + O=CO: hydrolysis of the C(=O)-O bond; 3.7
COc1ccc(CCOC=O)cc1 + OO -> COc1ccc(CCOC(=O)O)cc1 + O: oxidation of the C(=O)-H group with hydrogen peroxide; -81.4
COc1ccc(CCOC=O)cc1 + ClCl -> COc1ccc(CC(Cl)OC=O)cc1 + Cl: chlorination of a saturated carbon; -30.2
COc1ccc(CCOC=O)cc1 + ClCl -> O=COCCc1ccc(OCCl)cc1 + Cl: chlorination of a saturated carbon; -30.2